Enthalpies of homolysis of CSc1cccc(C(=O)NCCN)c1 (calculated, isolated molecules, 298.15 K, from a machine-learned potential, ±2 kJ/mol)

{"bond": "C-H", "radicals_formed": "CSc1[c]ccc(C(=O)NCCN)c1 + [H] (hydrogen atom)", "enthalpy_of_homolysis_kj_per_mol": 474}
{"bond": "C-H", "radicals_formed": "CSc1c[c]cc(C(=O)NCCN)c1 + [H] (hydrogen atom)", "enthalpy_of_homolysis_kj_per_mol": 471}
{"bond": "C-H", "radicals_formed": "CSc1cc[c]c(C(=O)NCCN)c1 + [H] (hydrogen atom)", "enthalpy_of_homolysis_kj_per_mol": 468}
{"bond": "C-H", "radicals_formed": "CSc1[c]c(C(=O)NCCN)ccc1 + [H] (hydrogen atom)", "enthalpy_of_homolysis_kj_per_mol": 464}
{"bond": "N-H", "radicals_formed": "CSc1cccc(C(=O)[N]CCN)c1 + [H] (hydrogen atom)", "enthalpy_of_homolysis_kj_per_mol": 449}
{"bond": "C-C", "radicals_formed": "CSc1c[c]ccc1 + NCCN[C]=O", "enthalpy_of_homolysis_kj_per_mol": 425}
{"bond": "N-H", "radicals_formed": "CSc1cccc(C(=O)NCC[NH])c1 + [H] (hydrogen atom)", "enthalpy_of_homolysis_kj_per_mol": 419}
{"bond": "C-N", "radicals_formed": "CSc1cccc([C]=O)c1 + [NH]CCN", "enthalpy_of_homolysis_kj_per_mol": 407}
{"bond": "C-N", "radicals_formed": "CSc1cccc(C([NH])=O)c1 + [CH2]CN", "enthalpy_of_homolysis_kj_per_mol": 406}
{"bond": "C-H", "radicals_formed": "[CH2]Sc1cccc(C(=O)NCCN)c1 + [H] (hydrogen atom)", "enthalpy_of_homolysis_kj_per_mol": 395}
{"bond": "C-H", "radicals_formed": "CSc1cccc(C(=O)NC[CH]N)c1 + [H] (hydrogen atom)", "enthalpy_of_homolysis_kj_per_mol": 389}
{"bond": "C-H", "radicals_formed": "CSc1cccc(C(=O)N[CH]CN)c1 + [H] (hydrogen atom)", "enthalpy_of_homolysis_kj_per_mol": 384}
{"bond": "C-N", "radicals_formed": "[CH2]CNC(=O)c1cccc(SC)c1 + [NH2] (amino radical)", "enthalpy_of_homolysis_kj_per_mol": 369}
{"bond": "C-S", "radicals_formed": "C[S] + NCCNC(=O)c1c[c]ccc1", "enthalpy_of_homolysis_kj_per_mol": 363}
{"bond": "C-C", "radicals_formed": "[CH2]NC(=O)c1cccc(SC)c1 + [CH2]N", "enthalpy_of_homolysis_kj_per_mol": 325}
{"bond": "C-S", "radicals_formed": "[CH3] (methyl radical) + NCCNC(=O)c1cccc([S])c1", "enthalpy_of_homolysis_kj_per_mol": 283}